## Computed tautomeric equilibria (gas phase, 298.15 K, ±0.014 to 0.03 eV)

| tautomer A | tautomer B | ΔH (A to B) (eV) | ΔG (A to B) (eV) | B at equilibrium (%) |
| --- | --- | --- | --- | --- |
| O=P(O)(O)OCC(O)C=C(O)O | O=C(O)CC(O)COP(=O)(O)O | -1.160 | -1.111 | >99 |
| CC=C1C=C(C(=O)O)N=N1 | C=Cc1cc(C(=O)O)n[nH]1 | -0.899 | -0.896 | >99 |
| C=CC1=CC(=C(O)O)N=N1 | C=Cc1cc(C(=O)O)n[nH]1 | -1.290 | -1.308 | >99 |
| C=Cc1cc(C(=O)O)[nH]n1 | C=Cc1cc(C(=O)O)n[nH]1 | 0.080 | 0.078 | 5 |
| C=CC1=CC(C(=O)O)N=N1 | C=Cc1cc(C(=O)O)n[nH]1 | -1.288 | -1.289 | >99 |
| C=CCCCN=O | C=CCCC=NO | -0.660 | -0.662 | >99 |
| C=C(O)Oc1coc(OC)n1 | COc1nc(OC(C)=O)co1 | -1.121 | -1.153 | >99 |
| CS(=O)(=O)N1CCC(=[N+]([O-])O)CC1=O | CS(=O)(=O)N1CCC([N+](=O)[O-])CC1=O | -0.481 | -0.460 | >99 |
| CS(=O)(=O)N1CCC(=[N+]([O-])O)C=C1O | CS(=O)(=O)N1CCC([N+](=O)[O-])CC1=O | -0.870 | -0.869 | >99 |
| CS(=O)(=O)N1CCC([N+](=O)[O-])C=C1O | CS(=O)(=O)N1CCC([N+](=O)[O-])CC1=O | -0.591 | -0.600 | >99 |
| CC(C)(C)c1n[nH]c2cccnc12 | CC(C)(C)c1[nH]nc2cccnc12 | 0.151 | 0.164 | <1 |
| CC(C)(C)c1nnc2ccc[nH]c1-2 | CC(C)(C)c1[nH]nc2cccnc12 | -0.762 | -0.761 | >99 |
| COC(O)=CC=Cc1cccc(N(C)C)c1 | COC(=O)CC=Cc1cccc(N(C)C)c1 | -0.960 | -0.953 | >99 |
| OC1=C(c2ccc(Cl)cc2)C1 | O=C1CC1c1ccc(Cl)cc1 | -0.725 | -0.706 | >99 |
| OC1=CC1c1ccc(Cl)cc1 | O=C1CC1c1ccc(Cl)cc1 | -0.840 | -0.836 | >99 |